**Calculated conformers (gas phase, atoms numbered as in the SMILES, hydrogens last, ±0.004 eV)**

**C=C(C)C/N=C(/C[C@H]1CO1)OC**

conformer: shape | energy above the lowest (eV)
- 1: C1-C2-C4-N5 -1°; C2-C4-N5-C6 -180°; N5-C6-C7-C8 -2°; C6-C7-C8-C9 95°; N5-C6-O11-C12 176° | 0.000
- 2: C1-C2-C4-N5 -123°; C2-C4-N5-C6 177°; N5-C6-C7-C8 -1°; C6-C7-C8-C9 96°; N5-C6-O11-C12 -180° | 0.006
- 3: C1-C2-C4-N5 -1°; C2-C4-N5-C6 90°; N5-C6-C7-C8 0°; C6-C7-C8-C9 95°; N5-C6-O11-C12 177° | 0.018
- 4: C1-C2-C4-N5 119°; C2-C4-N5-C6 -96°; N5-C6-C7-C8 -2°; C6-C7-C8-C9 96°; N5-C6-O11-C12 -179° | 0.029

**C=C(C)C/N=C(\C[C@H]1CO1)OC**

- 1: C1-C2-C4-N5 -128°; C2-C4-N5-C6 93°; N5-C6-C7-C8 94°; C6-C7-C8-C9 -151°; N5-C6-O11-C12 -2° | 0.000
- 2: C1-C2-C4-N5 4°; C2-C4-N5-C6 -107°; N5-C6-C7-C8 78°; C6-C7-C8-C9 91°; N5-C6-O11-C12 -1° | 0.002
- 3: C1-C2-C4-N5 125°; C2-C4-N5-C6 -97°; N5-C6-C7-C8 -90°; C6-C7-C8-C9 -18°; N5-C6-O11-C12 1° | 0.008
- 4: C1-C2-C4-N5 5°; C2-C4-N5-C6 -88°; N5-C6-C7-C8 -106°; C6-C7-C8-C9 98°; N5-C6-O11-C12 1° | 0.012
- 5: C1-C2-C4-N5 127°; C2-C4-N5-C6 -118°; N5-C6-C7-C8 81°; C6-C7-C8-C9 92°; N5-C6-O11-C12 -2° | 0.012

**C=C[C@H](OC/C=C/c1cccs1)C(C)C**

- 1: C1-C2-C3-O4 -127°; C2-C3-O4-C5 67°; C3-O4-C5-C6 67°; O4-C5-C6-C7 -119°; C6-C7-C8-C9 -176° | 0.000
- 2: C1-C2-C3-O4 -119°; C2-C3-O4-C5 71°; C3-O4-C5-C6 177°; O4-C5-C6-C7 0°; C6-C7-C8-C9 -179° | 0.005
- 3: C1-C2-C3-O4 -119°; C2-C3-O4-C5 74°; C3-O4-C5-C6 -175°; O4-C5-C6-C7 -116°; C6-C7-C8-C9 -175° | 0.027
- 4: C1-C2-C3-O4 10°; C2-C3-O4-C5 82°; C3-O4-C5-C6 -176°; O4-C5-C6-C7 126°; C6-C7-C8-C9 -179° | 0.039
- 5: C1-C2-C3-O4 -120°; C2-C3-O4-C5 68°; C3-O4-C5-C6 174°; O4-C5-C6-C7 -3°; C6-C7-C8-C9 -10° | 0.057

**NCCOC(=O)[C@H](N)c1ccccc1**

- 1: H15-N1-C2-C3 -59°; N1-C2-C3-O4 57°; C2-C3-O4-C5 80°; C3-O4-C5-O6 7°; O4-C5-C7-N8 -169° | 0.000
- 2: H15-N1-C2-C3 64°; N1-C2-C3-O4 -64°; C2-C3-O4-C5 160°; C3-O4-C5-O6 6°; O4-C5-C7-N8 168° | 0.010
- 3: H15-N1-C2-C3 -180°; N1-C2-C3-O4 -63°; C2-C3-O4-C5 -86°; C3-O4-C5-O6 3°; O4-C5-C7-N8 -151° | 0.026
- 4: H15-N1-C2-C3 -59°; N1-C2-C3-O4 -60°; C2-C3-O4-C5 -85°; C3-O4-C5-O6 3°; O4-C5-C7-N8 -152° | 0.035
- 5: H15-N1-C2-C3 -62°; N1-C2-C3-O4 -179°; C2-C3-O4-C5 -84°; C3-O4-C5-O6 2°; O4-C5-C7-N8 -153° | 0.054

**C[C@H]([C@H]1C[C@H]2C[C@H]2SCO1)N1CCC[C@@H]2CCCS[C@H]21**

- 1: C1-C2-C3-C4 -174°; C1-C2-N11-C12 58°; C2 on N11 equatorial; C16 on C15 equatorial; S19 on C20 equatorial; C14 on C15 equatorial; N11 on C20 equatorial | 0.000
- 2: C1-C2-C3-C4 -62°; C1-C2-N11-C12 8°; C2 on N11 equatorial; C16 on C15 equatorial; S19 on C20 equatorial; C14 on C15 equatorial; N11 on C20 equatorial | 0.098
- 3: C1-C2-C3-C4 -57°; C1-C2-N11-C12 -38° | 0.122
- 4: C1-C2-C3-C4 58°; C1-C2-N11-C12 -138°; C2 on N11 equatorial; C16 on C15 equatorial; S19 on C20 equatorial; C14 on C15 equatorial; N11 on C20 equatorial | 0.140
- 5: C1-C2-C3-C4 -177°; C1-C2-N11-C12 56° | 0.171

**C[C@H]([C@H]1C[C@H]2C[C@@H]2SCO1)N1CCC[C@H]2CCCS[C@H]21**

- 1: C1-C2-C3-C4 -179°; C1-C2-N11-C12 56°; C2 on N11 equatorial; C16 on C15 axial; S19 on C20 equatorial; C14 on C15 equatorial; N11 on C20 axial | 0.000
- 2: C1-C2-C3-C4 51°; C1-C2-N11-C12 -138°; C2 on N11 equatorial; C16 on C15 axial; S19 on C20 equatorial; C14 on C15 equatorial; N11 on C20 axial | 0.120
- 3: C1-C2-C3-C4 -38°; C1-C2-N11-C12 -58°; C2 on N11 equatorial; C16 on C15 equatorial; S19 on C20 axial; C14 on C15 axial; N11 on C20 equatorial | 0.147
- 4: C1-C2-C3-C4 179°; C1-C2-N11-C12 53° | 0.215
- 5: C1-C2-C3-C4 47°; C1-C2-N11-C12 56° | 0.280